Distorted molecules: computed positions (Å) and forces (eV/Å, ±0.009); atoms in the order of the SMILES, hydrogens last

N#C[C@@](O)(CCO)CCCO:

Energy above the relaxed shape: 0.229 eV

N1: at (3.435, -0.057, -0.271); force (-0.252, 0.009, 0.035)
C2: at (2.288, 0.028, -0.130); force (-0.128, -0.028, 0.032)
C3: at (0.792, 0.121, 0.004); force (0.623, -0.111, 0.410)
O4: at (0.412, 1.444, -0.306); force (-0.183, 0.241, -0.541)
C5: at (0.152, -0.892, -0.943); force (-0.199, -1.233, 1.020)
C6: at (0.649, -0.876, -2.348); force (1.680, 1.355, 0.400)
O7: at (0.515, 0.489, -2.797); force (-0.987, -0.398, 0.833)
C8: at (0.454, -0.129, 1.490); force (0.952, -1.708, 0.378)
C9: at (-0.996, -0.370, 1.906); force (0.053, 0.253, -1.646)
C10: at (-1.920, 0.825, 1.775); force (-0.240, -0.116, 0.069)
O11: at (-2.265, 1.132, 0.441); force (-1.391, -0.567, 0.736)
H12: at (0.462, 1.519, -1.282); force (0.025, -0.037, 0.466)
H13: at (-0.908, -0.714, -0.887); force (-0.512, 0.202, -0.207)
H14: at (0.284, -1.920, -0.536); force (0.118, 0.598, -0.166)
H15: at (1.739, -1.083, -2.358); force (-0.597, -0.325, -0.042)
H16: at (0.122, -1.566, -2.964); force (-0.457, -0.434, -0.547)
H17: at (0.975, 0.585, -3.603); force (0.692, 0.209, -1.247)
H18: at (0.882, 0.667, 2.074); force (0.086, 0.623, 0.065)
H19: at (1.058, -1.035, 1.834); force (-0.729, 0.941, -0.656)
H20: at (-1.414, -1.202, 1.324); force (-0.001, 0.119, 0.202)
H21: at (-0.981, -0.660, 2.922); force (0.030, -0.391, 1.167)
H22: at (-1.475, 1.688, 2.280); force (-0.047, 0.043, -0.019)
H23: at (-2.859, 0.582, 2.272); force (0.013, 0.113, 0.045)
H24: at (-1.493, 1.461, 0.035); force (1.450, 0.641, -0.787)

Bond to hydrogen, length, relaxed length, force on H away from its neighbour:
O4–H12 0.980 0.970 -0.466
C5–H13 1.076 1.090 0.527
C5–H14 1.113 1.092 -0.599
C6–H15 1.110 1.091 -0.525
C6–H16 1.065 1.091 0.824
O7–H17 0.933 0.958 1.440
C8–H18 1.076 1.092 0.530
C8–H19 1.142 1.091 -1.330
C9–H20 1.098 1.091 -0.197
C9–H21 1.057 1.093 1.230
C10–H22 1.094 1.095 0.006
C10–H23 1.090 1.089 -0.016
O11–H24 0.932 0.965 1.770

C=C(Br)CO/C=C\OC(C)=O:

Energy above the relaxed shape: 8.449 eV

C1: at (-1.641, -2.366, -0.890); force (-2.948, 7.694, 9.559)
C2: at (-0.757, -2.359, -1.682); force (5.214, -3.001, -8.711)
Br3: at (-0.938, -3.973, -2.805); force (0.551, -0.217, -0.560)
C4: at (0.297, -1.531, -2.198); force (3.446, -0.465, -2.232)
O5: at (0.489, -0.334, -1.560); force (1.652, -0.077, 5.236)
C6: at (1.157, -0.706, -0.063); force (-7.503, 10.749, -1.265)
C7: at (1.115, 0.193, 0.940); force (-5.900, -0.121, -10.133)
O8: at (0.217, 1.318, 0.844); force (0.719, -3.622, -0.661)
C9: at (0.264, 2.003, 1.958); force (0.890, 7.050, -1.029)
C10: at (-0.619, 3.411, 1.643); force (17.761, 4.814, 1.128)
O11: at (1.193, 2.118, 2.719); force (-0.407, -1.863, 0.713)
H12: at (-1.380, -1.345, -0.160); force (-1.487, -2.533, -1.578)
H13: at (-2.290, -3.014, -0.542); force (-3.011, -2.953, 1.150)
H14: at (1.308, -2.286, -2.060); force (-2.313, 2.032, -1.032)
H15: at (0.132, -1.156, -3.320); force (0.350, -1.579, 2.191)
H16: at (1.713, -1.408, -0.172); force (6.489, -8.466, -1.123)
H17: at (1.530, 0.253, 1.752); force (4.941, -0.479, 8.361)
H18: at (-0.258, 4.061, 2.487); force (-0.940, -0.413, -1.263)
H19: at (-1.359, 3.031, 1.693); force (-17.662, -6.782, 1.163)
H20: at (-0.345, 3.692, 0.637); force (0.158, 0.234, 0.086)

Bond to hydrogen, length, relaxed length, force on H away from its neighbour:
C1–H12 1.282 1.080 -3.219
C1–H13 0.981 1.078 4.351
C4–H14 1.269 1.095 -3.163
C4–H15 1.194 1.089 -2.602
C6–H16 0.902 1.083 10.723
C7–H17 0.914 1.077 9.641
C10–H18 1.125 1.083 -1.488
C10–H19 0.833 1.088 18.845
C10–H20 1.080 1.088 0.021

NC(=O)CC(=O)/C=C\c1ccccc1:

Energy above the relaxed shape: 1.693 eV

N1: at (2.204, -0.242, 2.540); force (-3.288, -6.098, 0.123)
C2: at (2.133, -0.118, 1.267); force (1.682, 4.478, -3.235)
O3: at (2.616, 0.925, 0.704); force (-1.243, -2.700, 0.799)
C4: at (1.475, -1.181, 0.505); force (0.121, 0.995, -4.575)
C5: at (0.365, -1.934, 1.060); force (-0.779, -0.502, -0.261)
O6: at (0.502, -2.421, 2.143); force (0.329, -1.060, 2.883)
C7: at (-0.825, -2.293, 0.328); force (-1.938, 3.383, -3.539)
C8: at (-1.505, -1.427, -0.577); force (3.324, -1.389, 4.254)
C9: at (-1.282, -0.021, -0.733); force (-0.359, 0.237, -4.656)
C10: at (-1.498, 0.460, -2.133); force (0.439, 1.330, 3.679)
C11: at (-1.295, 1.824, -2.371); force (-0.031, -0.735, -0.878)
C12: at (-0.836, 2.698, -1.375); force (-0.493, -4.508, 1.248)
C13: at (-0.585, 2.160, -0.088); force (0.264, 2.558, -1.627)
C14: at (-0.799, 0.853, 0.192); force (-0.413, -0.300, 0.568)
H15: at (2.616, 0.375, 3.054); force (2.994, 4.541, 3.541)
H16: at (1.824, -1.098, 2.954); force (0.232, 0.590, -0.107)
H17: at (1.224, -0.746, -0.534); force (0.288, -0.464, 1.725)
H18: at (2.211, -1.929, 0.231); force (0.366, -0.287, 0.222)
H19: at (-1.284, -3.227, 0.467); force (-0.107, -1.196, 0.437)
H20: at (-2.335, -1.797, -1.030); force (-2.180, -1.180, -1.402)
H21: at (-1.884, -0.174, -2.885); force (-0.178, -0.656, -0.538)
H22: at (-1.447, 2.159, -3.409); force (0.071, 0.121, 0.669)
H23: at (-0.608, 3.634, -1.644); force (0.682, 3.443, -0.542)
H24: at (-0.173, 2.824, 0.655); force (-0.036, -0.041, 0.196)
H25: at (-0.689, 0.554, 1.196); force (0.254, -0.557, 1.018)

Bond to hydrogen, length, relaxed length, force on H away from its neighbour:
N1–H15 0.903 1.002 6.487
N1–H16 1.024 1.006 -0.623
C4–H17 1.154 1.085 -1.791
C4–H18 1.085 1.094 0.390
C7–H19 1.050 1.083 1.169
C8–H20 1.015 1.084 2.837
C10–H21 1.057 1.082 0.842
C11–H22 1.101 1.080 -0.604
C12–H23 1.000 1.081 3.523
C13–H24 1.078 1.080 0.096
C14–H25 1.053 1.082 1.155

CC(=O)[C@@H](Cl)CCC(=O)O:

Energy above the relaxed shape: 0.942 eV

C1: at (1.678, -1.351, -2.308); force (-5.586, -0.131, 1.079)
C2: at (1.638, -0.598, -1.025); force (3.843, -0.211, 1.069)
O3: at (2.684, -0.180, -0.491); force (-1.645, -0.398, -1.093)
C4: at (0.384, -0.458, -0.291); force (-2.356, -0.546, 1.437)
Cl5: at (-0.055, -2.215, 0.351); force (0.302, 1.188, -0.683)
C6: at (0.511, 0.434, 0.990); force (-2.022, 0.507, -2.791)
C7: at (-0.841, 0.611, 1.701); force (1.490, 1.793, -1.068)
C8: at (-1.861, 1.340, 0.878); force (-1.505, -1.756, 3.423)
O9: at (-1.844, 1.653, -0.232); force (1.105, 1.524, -4.720)
O10: at (-3.003, 1.473, 1.589); force (-0.877, 0.589, 0.788)
H11: at (2.581, -1.414, -2.711); force (3.801, 0.031, -1.638)
H12: at (0.926, -0.826, -2.965); force (0.875, -0.675, 0.213)
H13: at (1.266, -2.385, -2.140); force (0.327, 0.995, -0.117)
H14: at (-0.462, -0.206, -0.993); force (0.765, -0.141, 1.056)
H15: at (1.280, 0.035, 1.591); force (0.771, -0.203, 0.728)
H16: at (0.779, 1.408, 0.535); force (0.254, -0.330, 0.680)
H17: at (-0.714, 1.247, 2.553); force (0.223, 0.169, 0.778)
H18: at (-1.278, -0.273, 2.018); force (-0.717, -1.793, 0.635)
H19: at (-3.676, 1.980, 1.078); force (0.953, -0.611, 0.224)

Bond to hydrogen, length, relaxed length, force on H away from its neighbour:
C1–H11 0.991 1.085 4.128
C1–H12 1.128 1.090 -1.021
C1–H13 1.126 1.088 -1.051
C4–H14 1.128 1.087 -1.263
C6–H15 1.054 1.088 1.054
C6–H16 1.108 1.091 -0.508
C7–H17 1.071 1.090 0.746
C7–H18 1.036 1.091 2.027
O10–H19 0.985 0.965 -1.081

OC[C@@H]1O[C@@H]1[SiH3]:

Energy above the relaxed shape: 0.163 eV

O1: at (-0.255, 0.894, 1.458); force (-0.803, 0.103, -0.895)
C2: at (-0.505, 1.548, 0.195); force (1.475, -1.019, 0.023)
C3: at (-0.720, 0.528, -0.927); force (0.687, 0.927, 1.453)
O4: at (-1.411, -0.625, -0.538); force (-1.985, -0.292, 0.591)
C5: at (-0.068, -0.768, -0.893); force (1.933, -0.793, -0.016)
Si6: at (1.194, -1.360, 0.415); force (-0.445, 0.819, 0.423)
H7: at (-1.004, 0.287, 1.583); force (0.332, 0.236, 0.012)
H8: at (0.406, 2.140, 0.002); force (-0.454, -0.213, -0.047)
H9: at (-1.343, 2.204, 0.224); force (-0.742, 0.540, 0.300)
H10: at (-1.003, 0.937, -1.859); force (-0.316, 0.372, -0.931)
H11: at (0.048, -1.243, -1.858); force (0.073, -0.092, -0.238)
H12: at (0.499, -1.772, 1.683); force (0.265, 0.041, -0.504)
H13: at (1.892, -2.484, -0.189); force (0.155, -0.420, -0.122)
H14: at (2.210, -0.308, 0.696); force (-0.174, -0.213, -0.049)

Bond to hydrogen, length, relaxed length, force on H away from its neighbour:
O1–H7 0.972 0.963 -0.402
C2–H8 1.103 1.089 -0.481
C2–H9 1.065 1.093 0.925
C3–H10 1.056 1.085 1.050
C5–H11 1.082 1.086 0.261
Si6–H12 1.504 1.471 -0.559
Si6–H13 1.454 1.480 0.450
Si6–H14 1.489 1.472 -0.278

CP(C)C[C@@](O)(C#N)CN:

Energy above the relaxed shape: 1.198 eV

C1: at (2.136, -1.182, -1.181); force (1.878, 1.163, 3.511)
P2: at (1.582, 0.283, -0.144); force (-0.296, 0.319, -0.629)
C3: at (2.247, 1.623, -1.196); force (1.505, 1.691, 1.627)
C4: at (-0.184, 0.530, -0.732); force (0.153, -6.298, 0.365)
C5: at (-1.224, -0.284, 0.205); force (-0.461, 2.023, -0.150)
O6: at (-2.463, -0.079, -0.413); force (0.064, 0.304, -1.568)
C7: at (-0.979, -1.731, 0.312); force (-1.043, 6.522, -0.802)
N8: at (-0.626, -2.768, 0.478); force (1.816, -6.431, 0.936)
C9: at (-1.315, 0.382, 1.630); force (0.232, -2.652, -0.769)
N10: at (-2.488, -0.202, 2.299); force (1.071, -2.080, -1.139)
H11: at (1.852, -1.047, -2.168); force (-0.352, -0.192, -1.901)
H12: at (1.702, -1.989, -0.624); force (-0.281, -0.827, -0.448)
H13: at (3.265, -1.230, -0.975); force (-1.566, 0.020, -0.764)
H14: at (1.977, 2.669, -0.858); force (-0.151, -1.249, -0.194)
H15: at (1.941, 1.508, -2.205); force (-0.046, -0.107, -1.066)
H16: at (3.363, 1.643, -1.078); force (-0.876, -0.291, -0.492)
H17: at (-0.363, 0.099, -1.761); force (0.354, 0.623, 0.905)
H18: at (-0.471, 1.487, -0.696); force (-0.995, 3.626, 0.179)
H19: at (-3.196, -0.262, 0.162); force (-0.164, -0.210, 0.926)
H20: at (-1.459, 1.403, 1.410); force (-0.089, 1.206, 0.191)
H21: at (-0.378, 0.139, 2.129); force (0.110, 0.554, 0.227)
H22: at (-2.244, -1.222, 2.522); force (-0.720, 2.190, 0.101)
H23: at (-2.751, 0.326, 3.093); force (-0.144, 0.096, 0.955)

Bond to hydrogen, length, relaxed length, force on H away from its neighbour:
C1–H11 1.036 1.093 1.883
C1–H12 1.072 1.087 0.503
C1–H13 1.149 1.090 -1.677
C3–H14 1.132 1.088 -1.176
C3–H15 1.061 1.091 1.039
C3–H16 1.122 1.090 -0.928
C4–H17 1.130 1.091 -1.118
C4–H18 1.000 1.092 3.763
O6–H19 0.949 0.970 0.728
C9–H20 1.054 1.089 1.140
C9–H21 1.089 1.091 0.075
N10–H22 1.072 1.012 -2.226
N10–H23 0.989 1.008 0.856

Nc1ccc(CO/C=C/O)cc1:

Energy above the relaxed shape: 0.382 eV

N1: at (-2.213, 2.248, -3.166); force (0.012, -0.020, -0.035)
C2: at (-1.435, 1.653, -2.174); force (0.032, -0.039, 0.182)
C3: at (-1.755, 1.820, -0.825); force (-0.020, 0.011, -0.027)
C4: at (-1.013, 1.178, 0.156); force (-0.023, 0.017, 0.009)
C5: at (0.061, 0.357, -0.175); force (0.041, -0.035, -0.016)
C6: at (0.833, -0.357, 0.884); force (0.013, -0.020, -0.009)
O7: at (0.194, -1.602, 1.153); force (0.006, 0.007, 0.002)
C8: at (0.794, -2.364, 2.109); force (-0.003, -0.016, 0.011)
C9: at (1.900, -2.073, 2.800); force (0.002, 0.020, -0.007)
O10: at (2.447, -2.896, 3.753); force (-0.026, -0.047, 0.003)
C11: at (0.375, 0.193, -1.522); force (-0.027, 0.026, 0.130)
C12: at (-0.358, 0.830, -2.512); force (-1.585, 0.884, 6.165)
H13: at (-2.704, 3.074, -2.872); force (-0.004, 0.017, 0.004)
H14: at (-1.736, 2.393, -4.040); force (-0.008, 0.011, -0.005)
H15: at (-2.590, 2.450, -0.548); force (-0.007, 0.008, 0.009)
H16: at (-1.277, 1.317, 1.197); force (0.006, 0.000, -0.007)
H17: at (0.869, 0.230, 1.806); force (0.000, 0.011, 0.011)
H18: at (1.861, -0.546, 0.556); force (-0.016, 0.006, 0.005)
H19: at (0.256, -3.290, 2.269); force (0.007, 0.010, -0.004)
H20: at (2.472, -1.168, 2.681); force (-0.008, -0.009, 0.000)
H21: at (1.913, -3.692, 3.823); force (0.025, 0.036, -0.001)
H22: at (1.206, -0.443, -1.800); force (-0.010, 0.007, -0.008)
H23: at (-0.132, 0.705, -3.428); force (1.594, -0.885, -6.414)

Bond to hydrogen, length, relaxed length, force on H away from its neighbour:
N1–H13 1.005 1.005 0.017
N1–H14 1.006 1.006 0.002
C3–H15 1.082 1.082 0.012
C4–H16 1.083 1.083 -0.008
C6–H17 1.094 1.094 0.015
C6–H18 1.095 1.095 -0.018
C8–H19 1.083 1.083 -0.013
C9–H20 1.077 1.077 -0.012
O10–H21 0.961 0.961 -0.044
C11–H22 1.083 1.083 -0.010
C12–H23 0.952 1.083 6.668